Distorted molecules: calculated positions (Å) and forces (meV/Å, ±9); atoms in the order of the SMILES, hydrogens last

# N#CCCC(=O)C[C@@H](O)CF

Energy above the relaxed shape: 1938 meV

atom x y z Fx Fy Fz
N1 1.982 -4.766 0.785 8294 -11950 -3074
C2 1.375 -3.924 1.010 -8741 14027 3157
C3 0.615 -2.609 1.274 -1566 -2588 -593
C4 0.721 -1.576 0.109 195 -2592 779
C5 -0.073 -0.379 0.390 -1532 -1521 3536
O6 -0.814 -0.314 1.380 699 15 -988
C7 0.072 0.643 -0.542 -554 4976 -5481
C8 -0.952 1.880 -0.436 2569 -1520 4095
O9 -0.683 2.507 0.919 -421 -80 -2221
C10 -0.820 2.943 -1.438 3050 476 607
F11 -1.043 2.436 -2.662 -418 -662 -1554
H12 -0.467 -2.971 1.301 1268 709 295
H13 0.870 -2.268 2.292 -23 184 -771
H14 1.773 -1.369 0.045 445 498 -708
H15 0.323 -2.003 -0.854 715 193 889
H16 -0.155 0.257 -1.642 890 365 2063
H17 1.125 1.079 -0.539 -1192 -702 -71
H18 -1.917 1.481 -0.430 -1668 -609 17
H19 -0.883 1.833 1.573 -127 -259 -159
H20 0.273 3.278 -1.402 -1533 163 -59
H21 -1.520 3.717 -1.248 -353 881 242

# [N-]=[N+]=NC(=O)C/C=C\CC(F)(F)F

Energy above the relaxed shape: 1522 meV

atom x y z Fx Fy Fz
N1 -3.060 3.724 0.259 -15792 16463 13803
N2 -2.476 3.115 -0.252 15043 -15971 -13013
N3 -1.715 2.419 -0.964 895 -1043 -751
C4 -1.614 1.085 -0.481 -21 688 -271
O5 -2.211 0.674 0.482 -129 -115 223
C6 -0.629 0.283 -1.290 -12 4 -17
C7 0.774 0.615 -0.848 11 -15 16
C8 1.393 0.055 0.193 27 18 -12
C9 0.797 -0.982 1.096 -9 -10 21
C10 1.362 -2.354 0.834 -1 12 1
F11 0.869 -3.253 1.694 6 -3 -1
F12 2.695 -2.379 0.955 1 -2 5
F13 1.070 -2.785 -0.399 -6 -2 -1
H14 -0.855 -0.769 -1.139 1 -13 -1
H15 -0.750 0.525 -2.344 2 -2 13
H16 1.293 1.379 -1.411 -5 -1 0
H17 2.408 0.359 0.414 -7 -2 -1
H18 1.014 -0.747 2.138 -4 -11 -15
H19 -0.284 -1.046 0.993 1 3 2